Bond dissociation enthalpies (calculated, gas phase, 298.15 K, some bonds left out, from a machine-learned potential, ±2 kJ/mol)

COOC(=O)CCC(C)=O

bond	radicals formed	bond dissociation enthalpy (kJ/mol)
C-O	methyl radical ([CH3]) + CC(=O)CCC(=O)O[O]	314.4
O-O	methoxy radical (C[O]) + CC(=O)CCC([O])=O	158.9
C-O	CO[O] + CC(=O)CC[C]=O	330.8
C-C	[CH2]C(=O)OOC + [CH2]C(C)=O	347.3
C-C	[CH2]CC(=O)OOC + acetyl radical (C[C]=O)	359.2
C-C	COOC(=O)CC[C]=O + methyl radical ([CH3])	361.0
C-H	COOC(=O)[CH]CC(C)=O + hydrogen atom ([H])	404.1
C-H	COOC(=O)C[CH]C(C)=O + hydrogen atom ([H])	395.9
C-H	[CH2]C(=O)CCC(=O)OOC + hydrogen atom ([H])	404.2

CN(C)C1CCN(Cc2ccccc2)CC1

bond	radicals formed	bond dissociation enthalpy (kJ/mol)
C-N	methyl radical ([CH3]) + C[N]C1CCN(Cc2ccccc2)CC1	322.3
C-N	C[N]C + [CH]1CCN(Cc2ccccc2)CC1	326.3
C-N	CN(C)C1CC[N]CC1 + benzyl radical ([CH2]c1ccccc1)	292.8
C-C	[CH2]N1CCC(N(C)C)CC1 + phenyl radical ([c]1ccccc1)	399.6
C-H	[CH2]N(C)C1CCN(Cc2ccccc2)CC1 + hydrogen atom ([H])	382.0
C-H	CN(C)[C]1CCN(Cc2ccccc2)CC1 + hydrogen atom ([H])	384.7
C-H	CN(C)C1[CH]CN(Cc2ccccc2)CC1 + hydrogen atom ([H])	419.4
C-H	CN(C)C1C[CH]N(Cc2ccccc2)CC1 + hydrogen atom ([H])	385.4
C-H	CN(C)C1CCN([CH]c2ccccc2)CC1 + hydrogen atom ([H])	353.3
C-H	CN(C)C1CCN(Cc2[c]cccc2)CC1 + hydrogen atom ([H])	471.2
C-H	CN(C)C1CCN(Cc2c[c]ccc2)CC1 + hydrogen atom ([H])	470.7
C-H	CN(C)C1CCN(Cc2cc[c]cc2)CC1 + hydrogen atom ([H])	471.7

N=C(O)COc1ccccc1

bond	radicals formed	bond dissociation enthalpy (kJ/mol)
C-O	N=[C]COc1ccccc1 + hydroxyl radical ([OH])	459.3
C-C	N=[C]O + [CH2]Oc1ccccc1	387.2
C-O	[CH2]C(=N)O + phenoxy radical ([O]c1ccccc1)	249.1
C-O	N=C(O)C[O] + phenyl radical ([c]1ccccc1)	424.4
N-H	[N]=C(O)COc1ccccc1 + hydrogen atom ([H])	427.0
O-H	N=C([O])COc1ccccc1 + hydrogen atom ([H])	436.8
C-H	N=C(O)[CH]Oc1ccccc1 + hydrogen atom ([H])	373.3
C-H	N=C(O)COc1[c]cccc1 + hydrogen atom ([H])	471.5
C-H	N=C(O)COc1c[c]ccc1 + hydrogen atom ([H])	471.3
C-H	N=C(O)COc1cc[c]cc1 + hydrogen atom ([H])	476.0

CS(=O)(=O)C(CBr)CCO

bond	radicals formed	bond dissociation enthalpy (kJ/mol)
C-S	methyl radical ([CH3]) + O=[S](=O)C(CBr)CCO	300.9
C-S	C[S](=O)=O + OCC[CH]CBr	280.1
C-C	CS(=O)(=O)[CH]CCO + [CH2]Br	364.8
C-Br	[CH2]C(CCO)S(C)(=O)=O + bromine atom ([Br])	286.9
C-C	CS(=O)(=O)[CH]CBr + [CH2]CO	374.6
C-C	[CH2]C(CBr)S(C)(=O)=O + [CH2]O	366.0
C-O	[CH2]CC(CBr)S(C)(=O)=O + hydroxyl radical ([OH])	403.7
C-H	[CH2]S(=O)(=O)C(CBr)CCO + hydrogen atom ([H])	438.5
C-H	CS(=O)(=O)[C](CBr)CCO + hydrogen atom ([H])	393.3
C-H	CS(=O)(=O)C([CH]Br)CCO + hydrogen atom ([H])	408.4
C-H	CS(=O)(=O)C([CH]CO)CBr + hydrogen atom ([H])	407.5
C-H	CS(=O)(=O)C(CBr)C[CH]O + hydrogen atom ([H])	397.1
O-H	CS(=O)(=O)C(CBr)CC[O] + hydrogen atom ([H])	448.2

CCc1cc2cccc(C3CC3)c2[nH]1

bond	radicals formed	bond dissociation enthalpy (kJ/mol)
C-C	methyl radical ([CH3]) + [CH2]c1cc2cccc(C3CC3)c2[nH]1	312.1
C-C	ethyl radical ([CH2]C) + [c]1cc2cccc(C3CC3)c2[nH]1	460.4
C-C	CCc1cc2ccc[c]c2[nH]1 + [CH]1CC1	476.0
C-H	[CH2]Cc1cc2cccc(C3CC3)c2[nH]1 + hydrogen atom ([H])	424.2
C-H	C[CH]c1cc2cccc(C3CC3)c2[nH]1 + hydrogen atom ([H])	354.1
C-H	CCc1[c]c2cccc(C3CC3)c2[nH]1 + hydrogen atom ([H])	500.0
C-H	CCc1cc2[c]ccc(C3CC3)c2[nH]1 + hydrogen atom ([H])	473.0
C-H	CCc1cc2c[c]cc(C3CC3)c2[nH]1 + hydrogen atom ([H])	472.1
C-H	CCc1cc2cc[c]c(C3CC3)c2[nH]1 + hydrogen atom ([H])	473.6
C-H	CCc1cc2cccc([C]3CC3)c2[nH]1 + hydrogen atom ([H])	402.7
C-H	CCc1cc2cccc(C3[CH]C3)c2[nH]1 + hydrogen atom ([H])	455.2
N-H	CCC1=Cc2cccc(C3CC3)c2[N]1 + hydrogen atom ([H])	378.1

C=CCOCC=CCC(C)=O

bond	radicals formed	bond dissociation enthalpy (kJ/mol)
C-C	vinyl radical ([CH]=C) + [CH2]OCC=CCC(C)=O	409.9
C-O	allyl radical ([CH2]C=C) + CC(=O)CC=CC[O]	301.9
C-O	C=CC[O] + [CH2]C=CCC(C)=O	302.5
C-C	[CH2]OCC=C + [CH]=CCC(C)=O	413.8
C-C	[CH]=CCOCC=C + [CH2]C(C)=O	404.1
C-C	[CH2]C=CCOCC=C + acetyl radical (C[C]=O)	293.4
C-C	C=CCOCC=CC[C]=O + methyl radical ([CH3])	354.9
C-H	[CH]=CCOCC=CCC(C)=O + hydrogen atom ([H])	464.1
C-H	C=[C]COCC=CCC(C)=O + hydrogen atom ([H])	455.8
C-H	C=C[CH]OCC=CCC(C)=O + hydrogen atom ([H])	341.7
C-H	C=CCO[CH]C=CCC(C)=O + hydrogen atom ([H])	343.3
C-H	C=CCOC[C]=CCC(C)=O + hydrogen atom ([H])	458.4
C-H	C=CCOCC=[C]CC(C)=O + hydrogen atom ([H])	459.8
C-H	C=CCOCC=C[CH]C(C)=O + hydrogen atom ([H])	342.1
C-H	[CH2]C(=O)CC=CCOCC=C + hydrogen atom ([H])	403.4

Brc1cccnc1C1CC1

bond	radicals formed	bond dissociation enthalpy (kJ/mol)
C-Br	bromine atom ([Br]) + [c]1cccnc1C1CC1	339.9
C-C	Brc1[c]nccc1 + [CH]1CC1	467.5
C-H	Brc1[c]ccnc1C1CC1 + hydrogen atom ([H])	473.2
C-H	Brc1c[c]cnc1C1CC1 + hydrogen atom ([H])	475.5
C-H	Brc1cc[c]nc1C1CC1 + hydrogen atom ([H])	449.6
C-H	Brc1cccnc1[C]1CC1 + hydrogen atom ([H])	422.4
C-H	Brc1cccnc1C1[CH]C1 + hydrogen atom ([H])	456.1

CC(=O)OCC(=O)N(C)CCc1ccccc1

bond	radicals formed	bond dissociation enthalpy (kJ/mol)
C-C	methyl radical ([CH3]) + CN(CCc1ccccc1)C(=O)CO[C]=O	399.8
C-O	acetyl radical (C[C]=O) + CN(CCc1ccccc1)C(=O)C[O]	418.7
C-O	CC([O])=O + [CH2]C(=O)N(C)CCc1ccccc1	351.8
C-C	[CH2]OC(C)=O + CN([C]=O)CCc1ccccc1	350.1
C-N	CC(=O)OC[C]=O + C[N]CCc1ccccc1	387.8
C-N	CC(=O)OCC(=O)[N]CCc1ccccc1 + methyl radical ([CH3])	377.7
C-N	C[N]C(=O)COC(C)=O + [CH2]Cc1ccccc1	382.6
C-C	[CH2]N(C)C(=O)COC(C)=O + benzyl radical ([CH2]c1ccccc1)	300.0
C-C	[CH2]CN(C)C(=O)COC(C)=O + phenyl radical ([c]1ccccc1)	439.6
C-H	[CH2]C(=O)OCC(=O)N(C)CCc1ccccc1 + hydrogen atom ([H])	420.2
C-H	CC(=O)O[CH]C(=O)N(C)CCc1ccccc1 + hydrogen atom ([H])	397.7
C-H	[CH2]N(CCc1ccccc1)C(=O)COC(C)=O + hydrogen atom ([H])	388.9
C-H	CC(=O)OCC(=O)N(C)[CH]Cc1ccccc1 + hydrogen atom ([H])	399.8
C-H	CC(=O)OCC(=O)N(C)C[CH]c1ccccc1 + hydrogen atom ([H])	378.9
C-H	CC(=O)OCC(=O)N(C)CCc1[c]cccc1 + hydrogen atom ([H])	469.6
C-H	CC(=O)OCC(=O)N(C)CCc1c[c]ccc1 + hydrogen atom ([H])	464.5
C-H	CC(=O)OCC(=O)N(C)CCc1cc[c]cc1 + hydrogen atom ([H])	471.9